A distorted molecule, calculated positions (Å), relaxed positions (Å), forces (kcal/mol/Å, ±0.2) and work on the way back, half of force times distance (kcal/mol). Atoms in the order of the SMILES, hydrogens last

C=CCCC(=S)OC[N+](=O)[O-]:

atom x y z x0 y0 z0 Fx Fy Fz work
C1 -0.026 -1.396 -2.978 -0.067 -1.399 -2.957 -30.3 9.0 -2.9 0.6
C2 0.080 -0.764 -1.821 0.081 -0.701 -1.832 -6.8 18.0 -3.3 0.6
C3 -0.835 0.327 -1.344 -0.849 0.391 -1.404 -23.8 19.4 -83.4 3.3
C4 -1.619 -0.037 -0.159 -1.639 0.036 -0.130 -48.4 82.6 40.3 4.1
C5 -0.770 -0.183 1.008 -0.739 -0.168 1.047 46.4 -8.7 70.6 2.0
S6 -0.495 -1.546 1.868 -0.461 -1.569 1.811 -5.2 3.9 -9.5 0.1
O7 -0.134 1.004 1.401 -0.162 1.021 1.373 -33.6 4.2 -47.1 1.2
C8 0.831 1.097 2.383 0.774 1.037 2.392 -62.4 -77.1 19.6 4.2
N9 2.100 0.539 1.895 2.121 0.545 1.909 64.1 15.0 -30.0 0.5
O10 2.998 0.534 2.711 2.972 0.486 2.778 -0.7 -1.6 33.0 1.2
O11 2.333 0.256 0.722 2.261 0.274 0.734 -38.0 1.0 4.4 1.4
H12 -0.909 -1.140 -3.583 -0.885 -1.201 -3.638 14.0 -9.4 -1.3 0.5
H13 0.647 -2.170 -3.272 0.626 -2.182 -3.228 5.9 -5.2 -6.4 -0.2
H14 0.915 -0.913 -1.188 0.913 -0.920 -1.173 17.5 -9.8 14.0 0.1
H15 -1.609 0.656 -2.152 -1.568 0.593 -2.199 30.1 -22.1 22.3 0.8
H16 -0.271 1.233 -1.233 -0.289 1.308 -1.221 9.3 8.6 13.3 0.3
H17 -2.361 0.884 0.124 -2.319 0.857 0.107 35.7 -46.2 -16.4 1.5
H18 -2.222 -0.886 -0.312 -2.215 -0.872 -0.283 -11.8 -24.3 -1.2 -0.2
H19 0.516 0.404 3.238 0.515 0.392 3.225 17.7 24.3 -19.8 0.0
H20 0.836 2.117 2.666 0.930 2.068 2.690 20.1 18.7 3.6 0.5

Sum of the work: 22.4 kcal/mol. Energy above the relaxed shape: 23.1 kcal/mol